## Computed reaction enthalpies from bond strengths (isolated molecules, 298.15 K, bond dissociation enthalpies in kJ/mol, from a machine-learned potential, ±2 kJ/mol)

C#Cc1c[nH]c(N)c1 + ClCl -> Cl + C#Cc1c[nH]c(N)c1Cl; broken H-C in C#Cc1c[nH]c(N)c1 504.1, Cl-Cl in ClCl 242.0; formed H-Cl in Cl 431.1, C-Cl in C#Cc1c[nH]c(N)c1Cl 431.1; ΔH 746.1 - 862.2 = -116.1 kJ/mol